Calculated proton affinities (gas phase, 298.15 K, ±0.4 kcal/mol):

**O=C(CF)OCO**

ion formed: atom, proton affinity (kcal/mol)
OCOC(=[OH+])CF: O, 191.6
O=C(CF)[OH+]CO: O, 172.9

**O=C(CO)OCBr**

OCC(=[OH+])OCBr: O, 192.9
O=C(CO)[OH+]CBr: O, 173.0

**O=C(CO)OCC(F)F**

OCC(=[OH+])OCC(F)F: O, 194.6
O=C(CO)[OH+]CC(F)F: O, 177.6